Relaxed molecules: calculated positions (pm); atoms in the order of the SMILES, hydrogens last

**C#C[C@@H]1CC[C@@H](c2ccco2)C1=O**

atom x y z
C1 386.2 230.6 19.6
C2 281.0 177.0 43.8
C3 155.6 109.7 72.3
C4 165.5 -20.1 153.3
C5 31.7 -89.0 126.1
C6 7.7 -66.3 -23.6
C7 -133.4 -68.3 -68.1
C8 -199.9 -133.9 -166.3
C9 -335.7 -88.6 -160.3
C10 -340.8 1.1 -59.2
O11 -218.3 15.0 -1.3
C12 77.7 67.6 -53.3
O13 72.4 127.6 -156.9
H14 478.2 278.7 -2.5
H15 88.4 178.6 124.9
H16 183.8 -1.6 258.8
H17 248.2 -80.1 114.7
H18 -47.5 -40.2 182.9
H19 32.0 -194.5 152.3
H20 62.3 -141.1 -81.9
H21 -157.2 -204.8 -235.0
H22 -417.9 -118.5 -222.9
H23 -419.5 60.9 -17.1

Double bond: C12=O13
Triple bond: C1#C2
Aromatic bonds: C7:C8, C7:O11, C8:C9, C9:C10, C10:O11

**O=CN(CCCl)CCc1ccccc1**

atom x y z
O1 -164.3 -216.0 -61.0
C2 -144.0 -96.0 -61.0
N3 -46.3 -35.5 -133.0
C4 43.1 -119.9 -209.7
C5 -19.3 -168.9 -338.6
Cl6 -52.9 -33.0 -449.9
C7 -21.3 106.8 -122.8
C8 92.7 141.0 -26.3
C9 60.9 98.1 114.1
C10 98.5 -27.8 160.7
C11 62.0 -70.6 287.8
C12 -12.8 12.5 370.4
C13 -50.6 138.5 325.2
C14 -14.0 180.7 198.0
H15 -204.2 -25.0 -2.5
H16 134.0 -63.9 -230.9
H17 68.4 -207.7 -149.9
H18 -113.7 -218.5 -318.9
H19 48.0 -236.4 -390.8
H20 -113.3 154.2 -88.3
H21 0.1 145.4 -222.4
H22 184.7 93.0 -60.3
H23 109.3 248.7 -30.1
H24 156.6 -93.1 96.6
H25 91.5 -168.8 322.1
H26 -41.3 -20.6 469.2
H27 -108.3 203.9 389.1
H28 -43.6 279.0 163.3

Double bond: O1=C2
Aromatic bonds: C9:C10, C9:C14, C10:C11, C11:C12, C12:C13, C13:C14